**Effects of one substituent (calculated, isolated molecules)**

Length of the C-C bond:

| substituent | molecule | length of the C-C bond (Å) |
| --- | --- | --- |
| fluoro | OB(O)CCF | 1.510 |
| nitro | O=[N+]([O-])CCB(O)O | 1.524 |
| H | CCB(O)O | 1.527 |
| acetoxy | CC(=O)OCCB(O)O | 1.532 |
| fluoromethyl | OB(O)CCCF | 1.533 |
| methoxymethyl | COCCCB(O)O | 1.535 |
| cyano | N#CCCB(O)O | 1.537 |

| substituent | molecule | length of the C-C bond (Å) |
| --- | --- | --- |
| H | CC(=O)OCC#N | 1.495 |
| methylthio | CSCC(=O)OCC#N | 1.497 |
| isopropyl | CC(C)CC(=O)OCC#N | 1.498 |
| tert-butyl | CC(C)(C)CC(=O)OCC#N | 1.499 |
| acetyl | CC(=O)CC(=O)OCC#N | 1.500 |
| hydroxymethyl | N#CCOC(=O)CCO | 1.500 |
| aminomethyl | N#CCOC(=O)CCN | 1.500 |
| methyl | CCC(=O)OCC#N | 1.500 |
| formyl | N#CCOC(=O)CC=O | 1.501 |
| bromo | N#CCOC(=O)CBr | 1.501 |
| mercapto | N#CCOC(=O)CS | 1.501 |
| carbamoyl | N#CCOC(=O)CC(N)=O | 1.501 |
| ethyl | CCCC(=O)OCC#N | 1.502 |
| methylsulfonyl | CS(=O)(=O)CC(=O)OCC#N | 1.502 |
| methoxycarbonyl | COC(=O)CC(=O)OCC#N | 1.502 |
| benzyl | N#CCOC(=O)CCc1ccccc1 | 1.502 |
| carboxy | N#CCOC(=O)CC(=O)O | 1.502 |
| cyclopropyl | N#CCOC(=O)CC1CC1 | 1.503 |
| methoxymethyl | COCCC(=O)OCC#N | 1.504 |
| vinyl | C=CCC(=O)OCC#N | 1.504 |
| hydroxy | N#CCOC(=O)CO | 1.504 |
| phenyl | N#CCOC(=O)Cc1ccccc1 | 1.505 |
| peroxycarboxy | N#CCOC(=O)CC(=O)OO | 1.506 |
| trifluoromethyl | N#CCOC(=O)CC(F)(F)F | 1.508 |
| fluoro | N#CCOC(=O)CF | 1.509 |
| chloro | N#CCOC(=O)CCl | 1.509 |
| nitro | N#CCOC(=O)C[N+](=O)[O-] | 1.510 |
| sulfooxy | N#CCOC(=O)COS(=O)(=O)O | 1.510 |
| ethynyl | C#CCC(=O)OCC#N | 1.511 |
| acetoxy | CC(=O)OCC(=O)OCC#N | 1.511 |
| amino | N#CCOC(=O)CN | 1.513 |
| acetamido | CC(=O)NCC(=O)OCC#N | 1.514 |
| cyano | N#CCOC(=O)CC#N | 1.514 |
| methoxy | COCC(=O)OCC#N | 1.515 |
| dimethylamino | CN(C)CC(=O)OCC#N | 1.519 |

Length of the C-P bond:

| substituent | molecule | length of the C-P bond (Å) |
| --- | --- | --- |
| H | COP(C)(=O)OC | 1.780 |
| dimethylphosphino | COP(=O)(CP(C)C)OC | 1.785 |
| 2-hydroxyethyl | COP(=O)(CCCO)OC | 1.785 |
| ethyl | CCCP(=O)(OC)OC | 1.786 |
| allyl | C=CCCP(=O)(OC)OC | 1.786 |
| methyl | CCP(=O)(OC)OC | 1.786 |
| methoxymethyl | COCCP(=O)(OC)OC | 1.786 |
| hydroxymethyl | COP(=O)(CCO)OC | 1.787 |
| propargyl | C#CCCP(=O)(OC)OC | 1.788 |
| cyclobutyl | COP(=O)(CC1CCC1)OC | 1.788 |
| isopropyl | COP(=O)(CC(C)C)OC | 1.788 |
| cyclopropyl | COP(=O)(CC1CC1)OC | 1.789 |
| fluoromethyl | COP(=O)(CCF)OC | 1.790 |
| carboxymethyl | COP(=O)(CCC(=O)O)OC | 1.792 |
| carbamoyl | COP(=O)(CC(N)=O)OC | 1.792 |
| mercapto | COP(=O)(CS)OC | 1.792 |
| methylthio | COP(=O)(CSC)OC | 1.793 |
| isopropenyl | C=C(C)CP(=O)(OC)OC | 1.794 |
| 4-aminophenyl | COP(=O)(Cc1ccc(N)cc1)OC | 1.795 |
| 4-fluorophenyl | COP(=O)(Cc1ccc(F)cc1)OC | 1.795 |
| 4-methylphenyl | COP(=O)(Cc1ccc(C)cc1)OC | 1.795 |
| phenyl | COP(=O)(Cc1ccccc1)OC | 1.796 |
| difluoromethyl | COP(=O)(CC(F)F)OC | 1.797 |
| 4-pyridyl | COP(=O)(Cc1ccncc1)OC | 1.798 |
| acetyl | COP(=O)(CC(C)=O)OC | 1.798 |
| 4-nitrophenyl | COP(=O)(Cc1ccc([N+](=O)[O-])cc1)OC | 1.798 |
| 4-cyanophenyl | COP(=O)(Cc1ccc(C#N)cc1)OC | 1.798 |
| 2-thienyl | COP(=O)(Cc1cccs1)OC | 1.798 |
| bromo | COP(=O)(CBr)OC | 1.798 |
| 2-furyl | COP(=O)(Cc1ccco1)OC | 1.799 |
| formyl | COP(=O)(CC=O)OC | 1.799 |
| dimethylamino | COP(=O)(CN(C)C)OC | 1.801 |
| propynyl | CC#CCP(=O)(OC)OC | 1.801 |
| methoxycarbonyl | COC(=O)CP(=O)(OC)OC | 1.802 |
| chloro | COP(=O)(CCl)OC | 1.802 |
| acetamido | COP(=O)(CNC(C)=O)OC | 1.804 |
| trifluoromethyl | COP(=O)(CC(F)(F)F)OC | 1.806 |
| fluoro | COP(=O)(CF)OC | 1.806 |
| phenoxy | COP(=O)(COc1ccccc1)OC | 1.814 |
| acetoxy | COP(=O)(COC(C)=O)OC | 1.824 |